Enthalpies of isomers (calculated, isolated molecules, 298.15 K):

C8H12F3NO (±1 kJ/mol)

isomer: ΔH relative to the lowest isomer listed (kJ/mol)
- C=CCC/N=C(\CC(F)(F)F)OC: 0.0
- C=CCC/N=C(/CC(F)(F)F)OC: 20.6

C5H8O3 (±0.8 kJ/mol)

- O=C(O)[C@H]1CC[C@H]1O: 0.0
- O=C(O)[C@H]1CC[C@@H]1O: 3.8

C14H13NO2 (±3 kJ/mol)

- Cc1ccc(-c2ncccc2CC(=O)O)cc1: 0.0
- O=C(NCO)c1cccc(-c2ccccc2)c1: 8.0
- CC(=O)Oc1cccc(Cc2ccccc2)n1: 27.7
- COC(=O)c1ccnc(Cc2ccccc2)c1: 49.3
- COC(=O)c1cnccc1Cc1ccccc1: 57.9
- CC(=O)c1cc(CO)nc(-c2ccccc2)c1: 62.1
- COC(=O)c1ccc2ccc(C3CC3)nc2c1: 88.8
- CC#C[C@H]1C(=O)NC(=O)[C@@H]1c1ccc(C)cc1: 118.7
- CC(=O)O/C=C(\c1ccc(C#N)cc1)C1CC1: 186.5
- C=C[C@H](O/C=C\c1ccc(C#N)cc1)C(C)=O: 232.5
- C=C/C=C(/C(=O)CC#N)c1ccc(OC)cc1: 236.1
- C#C[C@H]1CCC=C[C@@H]1c1ccc([N+](=O)[O-])cc1: 510.5

C14H18O2S2 (±1.2 kJ/mol)

- CO[C@H]1CO[C@H]2SC[C@@H](Sc3ccccc3)C[C@H]21: 0.0
- CO[C@H]1CO[C@@H]2SC[C@H](Sc3ccccc3)C[C@H]12: 9.7
- CO[C@H]1CO[C@H]2SC[C@H](Sc3ccccc3)C[C@@H]21: 12.7
- CO[C@H]1CO[C@H]2SC[C@@H](Sc3ccccc3)C[C@@H]21: 19.1

C9H13O2P (±0.9 kJ/mol)

- CC#CCOC(=O)/C=C/P(C)C: 0.0
- CC#CCOC(=O)/C=C\P(C)C: 3.3

C13H24NO3P (±3 kJ/mol)

- CCO[C@H]1CC[C@@H]2C[C@H](C(=O)CP(C)C)N[C@@H]2O1: 0.0
- C[C@H]1[C@H](/C=N\O)[C@H](O)CO[C@H]2CCC[C@@]12P(C)C: 186.2

C10H8N2OS (±1 kJ/mol)

- N#Cc1ccc([C@H]2C(=O)N[C@H]2S)cc1: 0.0
- N#Cc1ccc([C@H]2C(=O)N[C@@H]2S)cc1: 0.2

C15H28N4O2SSi (±1.4 kJ/mol)

- CO[C@](C)(c1nnsn1)[C@H]1N[C@@H]1[Si](C)(C)COCC1CCCC1: 0.0
- CO[C@](C)(c1nnsn1)[C@@H]1N[C@H]1[Si](C)(C)COCC1CCCC1: 0.4
- CO[C@](C)(c1nnsn1)[C@H]1N[C@H]1[Si](C)(C)COCC1CCCC1: 16.3
- CO[C@](C)(c1nnsn1)[C@@H]1N[C@@H]1[Si](C)(C)COCC1CCCC1: 19.5